Calculated geometry (gas phase, Å, at the energy minimum)

**CC(C)[C@H]1CC[C@H](F)[C@@H](C(F)(F)F)C1, C10H16F4**

Rotational constants (GHz): 1.062, 0.426, 0.331

30
CC(C)[C@H]1CC[C@H](F)[C@@H](C(F)(F)F)C1 C10H16F4
C -2.835 0.534 0.267
C -1.886 -0.185 -0.689
C -2.534 -1.489 -1.148
C -0.504 -0.423 -0.061
C 0.448 -1.146 -1.012
C 1.822 -1.346 -0.386
C 2.436 -0.031 0.033
F 3.662 -0.290 0.633
C 1.526 0.704 1.004
C 2.088 2.050 1.412
F 2.295 2.842 0.348
F 3.243 1.958 2.067
F 1.235 2.700 2.221
C 0.136 0.891 0.387
H -2.937 -0.030 1.197
H -2.499 1.538 0.516
H -3.826 0.621 -0.177
H -1.737 0.453 -1.569
H -1.972 -1.979 -1.939
H -3.538 -1.299 -1.525
H -2.620 -2.185 -0.311
H -0.647 -1.056 0.825
H 0.543 -0.557 -1.931
H 0.046 -2.116 -1.299
H 1.741 -1.979 0.501
H 2.501 -1.843 -1.079
H 2.634 0.599 -0.837
H 1.453 0.112 1.920
H 0.219 1.554 -0.480
H -0.494 1.397 1.114

**CC(C)[C@H]1CC[C@@H](F)[C@@H](C(F)(F)F)C1, C10H16F4**

Rotational constants (GHz): 1.083, 0.431, 0.349

30
CC(C)[C@H]1CC[C@@H](F)[C@@H](C(F)(F)F)C1 C10H16F4
C 1.478 -2.434 1.333
C 0.329 -1.431 1.381
C 0.275 -0.802 2.771
C 0.451 -0.370 0.277
C 0.539 -0.993 -1.118
C 0.624 0.056 -2.221
C -0.528 1.033 -2.157
F -1.712 0.334 -2.394
C -0.596 1.674 -0.780
C -1.687 2.716 -0.674
F -1.615 3.605 -1.676
F -2.915 2.198 -0.690
F -1.568 3.410 0.469
C -0.713 0.623 0.321
H 2.438 -1.918 1.411
H 1.483 -3.021 0.417
H 1.408 -3.130 2.169
H -0.608 -1.974 1.211
H 0.257 -1.577 3.537
H -0.606 -0.180 2.915
H 1.159 -0.185 2.943
H 1.381 0.187 0.461
H -0.343 -1.618 -1.282
H 1.409 -1.644 -1.189
H 1.554 0.623 -2.130
H 0.627 -0.417 -3.203
H -0.454 1.791 -2.935
H 0.335 2.232 -0.648
H -1.654 0.082 0.200
H -0.749 1.131 1.283

**CCc1c(SC(C)C)cncc1C(=O)N[C@H]1CCON1, C14H21N3O2S**

Rotational constants (GHz): 0.757, 0.142, 0.134

41
CCc1c(SC(C)C)cncc1C(=O)N[C@H]1CCON1 C14H21N3O2S
C -1.276 -0.357 2.208
C -0.008 0.215 1.571
C -0.311 0.838 0.237
C -0.484 2.218 0.076
S -0.341 3.372 1.414
C 1.296 4.096 1.035
C 2.410 3.070 1.137
C 1.496 5.249 2.005
C -0.810 2.726 -1.187
N -0.958 1.985 -2.280
C -0.811 0.667 -2.123
C -0.506 0.053 -0.913
C -0.351 -1.437 -0.887
O 0.596 -2.006 -0.363
N -1.341 -2.116 -1.528
C -1.367 -3.557 -1.631
C -0.103 -4.206 -2.237
C 0.269 -5.225 -1.169
O -0.952 -5.458 -0.455
N -1.544 -4.171 -0.301
H -2.019 0.426 2.359
H -1.048 -0.804 3.174
H -1.722 -1.128 1.578
H 0.726 -0.574 1.436
H 0.412 0.977 2.223
H 1.236 4.480 0.016
H 3.363 3.532 0.873
H 2.483 2.689 2.156
H 2.245 2.229 0.464
H 0.699 5.986 1.918
H 2.447 5.740 1.801
H 1.518 4.884 3.032
H -0.958 3.793 -1.301
H -0.925 0.067 -3.018
H -2.167 -1.608 -1.785
H -2.239 -3.810 -2.228
H -0.348 -4.687 -3.181
H 0.684 -3.476 -2.400
H 0.596 -6.185 -1.559
H 1.020 -4.819 -0.488
H -0.908 -3.669 0.321

**NCc1cc(CN)on1, C5H9N3O**

Rotational constants (GHz): 4.700, 0.855, 0.775

18
NCc1cc(CN)on1 C5H9N3O
N -0.088 0.389 3.160
C -0.142 1.396 2.102
C -0.315 0.731 0.778
C 0.418 -0.362 0.236
C -0.136 -0.552 -0.985
C 0.150 -1.478 -2.120
N 0.664 -0.833 -3.324
O -1.127 0.340 -1.180
N -1.235 1.152 -0.051
H 0.113 0.830 4.047
H -0.988 -0.063 3.254
H -0.938 2.137 2.212
H 0.809 1.929 2.104
H 1.215 -0.914 0.700
H -0.762 -2.012 -2.385
H 0.871 -2.219 -1.780
H 1.502 -0.310 -3.103
H -0.011 -0.160 -3.664

**NC[C@H](CC1CC1)[N+](=O)[O-], C6H12N2O2**

Rotational constants (GHz): 2.230, 0.868, 0.693

22
NC[C@H](CC1CC1)[N+](=O)[O-] C6H12N2O2
N -0.791 0.709 -1.864
C -0.815 1.397 -0.580
C -1.067 0.456 0.586
C -0.205 -0.803 0.605
C 1.241 -0.481 0.870
C 2.291 -1.459 0.430
C 2.155 -0.138 -0.275
N -2.514 0.022 0.625
O -3.196 0.159 -0.382
O -2.910 -0.462 1.672
H -1.735 0.469 -2.134
H -0.421 1.324 -2.575
H -1.546 2.211 -0.528
H 0.170 1.830 -0.408
H -0.944 0.997 1.524
H -0.298 -1.306 -0.358
H -0.588 -1.466 1.381
H 1.433 0.029 1.806
H 1.954 -2.341 -0.094
H 3.146 -1.608 1.071
H 2.923 0.602 -0.109
H 1.716 -0.142 -1.262

**CN(C)c1cnsc1, C5H8N2S**

Rotational constants (GHz): 4.144, 1.202, 0.962

16
CN(C)c1cnsc1 C5H8N2S
C 0.550 0.846 -1.464
N 0.092 -0.293 -0.684
C -1.220 -0.753 -1.089
C 0.255 -0.168 0.697
C 1.436 0.339 1.322
N 1.457 0.345 2.637
S 0.045 -0.274 3.204
C -0.641 -0.549 1.670
H 1.584 1.077 -1.227
H 0.497 0.590 -2.519
H -0.058 1.742 -1.286
H -1.428 -1.718 -0.631
H -2.017 -0.051 -0.807
H -1.231 -0.877 -2.169
H 2.306 0.704 0.796
H -1.627 -0.963 1.550